Conformers, computed (gas phase, atoms numbered as in the SMILES, hydrogens last, ±0.4 kJ/mol)

COC[C@H](Br)Cc1ccc(C)cc1:

conformer: shape, ΔE (kJ/mol)
1: C1-O2-C3-C4 -178°; O2-C3-C4-Br5 -177°; C3-C4-C6-C7 53°; C4-C6-C7-C8 -89°, 0.0
2: C1-O2-C3-C4 -177°; O2-C3-C4-Br5 70°; C3-C4-C6-C7 -61°; C4-C6-C7-C8 -81°, 1.8
3: C1-O2-C3-C4 179°; O2-C3-C4-Br5 71°; C3-C4-C6-C7 -60°; C4-C6-C7-C8 98°, 1.9
4: C1-O2-C3-C4 179°; O2-C3-C4-Br5 -174°; C3-C4-C6-C7 -172°; C4-C6-C7-C8 -101°, 2.5
5: C1-O2-C3-C4 77°; O2-C3-C4-Br5 180°; C3-C4-C6-C7 55°; C4-C6-C7-C8 -85°, 4.7

COC[C@H](C)Br:

1: C1-O2-C3-C4 -180°; O2-C3-C4-C5 -63°, 0.0
2: C1-O2-C3-C4 -80°; O2-C3-C4-C5 -60°, 3.8
3: C1-O2-C3-C4 -176°; O2-C3-C4-C5 -172°, 4.8
4: C1-O2-C3-C4 176°; O2-C3-C4-C5 53°, 5.3
5: C1-O2-C3-C4 63°; O2-C3-C4-C5 175°, 8.1

COCC[C@H](Br)C(C)=O:

1: C1-O2-C3-C4 178°; O2-C3-C4-C5 53°; C3-C4-C5-Br6 -178°; C4-C5-C7-C8 -160°, 0.0
2: C1-O2-C3-C4 -82°; O2-C3-C4-C5 -52°; C3-C4-C5-Br6 -162°; C4-C5-C7-C8 -145°, 3.2
3: C1-O2-C3-C4 78°; O2-C3-C4-C5 55°; C3-C4-C5-Br6 63°; C4-C5-C7-C8 121°, 4.0
4: C1-O2-C3-C4 176°; O2-C3-C4-C5 -58°; C3-C4-C5-Br6 -66°; C4-C5-C7-C8 51°, 4.5
5: C1-O2-C3-C4 72°; O2-C3-C4-C5 53°; C3-C4-C5-Br6 -173°; C4-C5-C7-C8 -159°, 5.1

COCC[C@H](Br)C(N)=O:

1: C1-O2-C3-C4 176°; O2-C3-C4-C5 -55°; C3-C4-C5-Br6 -62°; C4-C5-C7-N8 110°; C5-C7-N8-H18 179°, 0.0
2: C1-O2-C3-C4 178°; O2-C3-C4-C5 -55°; C3-C4-C5-Br6 -63°; C4-C5-C7-N8 -176°; C5-C7-N8-H18 -22°, 0.8
3: C1-O2-C3-C4 -179°; O2-C3-C4-C5 58°; C3-C4-C5-Br6 -170°; C4-C5-C7-N8 -168°; C5-C7-N8-H18 -21°, 1.4
4: C1-O2-C3-C4 -169°; O2-C3-C4-C5 63°; C3-C4-C5-Br6 -171°; C4-C5-C7-N8 87°; C5-C7-N8-H18 21°, 2.3
5: C1-O2-C3-C4 77°; O2-C3-C4-C5 59°; C3-C4-C5-Br6 -167°; C4-C5-C7-N8 -166°; C5-C7-N8-H18 -171°, 7.2